**Reaction enthalpies from bond strengths, calculated (isolated molecules, 298.15 K, bond dissociation enthalpies in kJ/mol, from a machine-learned potential, ±2 kJ/mol)**

CC(=O)NCSCO + C → CNC(C)=O + CSCO; broken N-C in CC(=O)NCSCO 388, C-H in C 438; formed N-C in CNC(C)=O 394, C-H in CSCO 397; ΔH 826 - 791 = 35 kJ/mol

CC(=O)OCSCN + Cl → NCl + CSCOC(C)=O; broken N-C in CC(=O)OCSCN 342, Cl-H in Cl 431; formed N-Cl in NCl 256, C-H in CSCOC(C)=O 396; ΔH 773 - 652 = 121 kJ/mol

CC(C)(C)CSCCN + C → CCCSCC(C)(C)C + N; broken C-N in CC(C)(C)CSCCN 358, C-H in C 438; formed C-C in CCCSCC(C)(C)C 371, N-H in N 449; ΔH 796 - 820 = -24 kJ/mol

CC(C)(C)CSCCO + BrBr → CC(C)(C)Br + OCCSCBr; broken C-C in CC(C)(C)CSCCO 333, Br-Br in BrBr 192; formed C-Br in CC(C)(C)Br 297, C-Br in OCCSCBr 259; ΔH 525 - 556 = -31 kJ/mol

CC(C)(C)CSCCl + ClCl → Cl + CC(C)(C)C(Cl)SCCl; broken H-C in CC(C)(C)CSCCl 394, Cl-Cl in ClCl 242; formed H-Cl in Cl 431, C-Cl in CC(C)(C)C(Cl)SCCl 328; ΔH 636 - 759 = -123 kJ/mol